## Tautomeric equilibria, computed (isolated molecules, 298.15 K, machine-learned potential, ±0.4 kcal/mol)

tautomer A	tautomer B	ΔH (A to B) (kcal/mol)	ΔG (A to B) (kcal/mol)
N#CC(C=CO)CCl	N#CC(CCl)CC=O	-9.1	-9.0
N#CCC(C=CO)Cc1ccccc1	N#CCC(CC=O)Cc1ccccc1	-8.8	-9.0
N#CCC([SiH3])C=CO	N#CCC([SiH3])CC=O	-8.3	-7.6
N#CCCC(F)C=CO	N#CCCC(F)CC=O	-7.5	-7.1
N#CCCCC=CO	N#CCCCCC=O	-9.0	-9.0
NC(O)=CCCC=O	NC(=O)CCCC=O	-22.7	-22.9
NC(O)=CCC=CO	NC(=O)CCCC=O	-32.9	-32.7
NC(=O)CCC=CO	NC(=O)CCCC=O	-4.3	-4.5
N=C(O)CCC=CO	NC(=O)CCCC=O	-21.0	-20.6